**Computed bond lengths and angles (isolated molecules, atoms numbered as in the SMILES, hydrogens last)**

COc1ccc2nc(Cl)[nH]c2c1:

bond	length (Å)
C1-O2	1.412
O2-C3	1.360
C3:C4	1.411
C4:C5	1.379
C5:C6	1.397
C6:N7	1.393
N7:C8	1.294
C8-Cl9	1.703
C8:N10	1.369
N10:C11	1.380
C11:C12	1.396
C12:C3	1.388
C11:C6	1.399
C1-H13	1.092
C1-H14	1.092
C1-H15	1.085
C4-H16	1.080
C5-H17	1.080
N10-H18	1.003
C12-H19	1.078

angle	value (degrees)
C1-O2-C3	116.8
O2-C3-C4	114.6
O2-C3-C12	123.8
C4-C3-C12	121.6
C3-C4-C5	121.5
C4-C5-C6	118.1
C5-C6-N7	129.7
C5-C6-C11	119.5
N7-C6-C11	110.8
C6-N7-C8	103.7
N7-C8-Cl9	125.7
N7-C8-N10	114.8
Cl9-C8-N10	119.5
C8-N10-C11	106.0

COc1ccc2nc(SC)[nH]c2c1:

bond	length (Å)
C1-O2	1.411
O2-C3	1.363
C3:C4	1.409
C4:C5	1.381
C5:C6	1.396
C6:N7	1.392
N7:C8	1.304
C8-S9	1.742
S9-C10	1.798
C8:N11	1.374
N11:C12	1.380
C12:C13	1.395
C13:C3	1.389
C12:C6	1.398
C1-H14	1.092
C1-H15	1.085
C1-H16	1.092
C4-H17	1.080
C5-H18	1.080
C10-H19	1.085
C10-H20	1.087
C10-H21	1.085
N11-H22	1.003
C13-H23	1.079

angle	value (degrees)
C1-O2-C3	116.8
O2-C3-C4	114.8
O2-C3-C13	123.7
C4-C3-C13	121.5
C3-C4-C5	121.4
C4-C5-C6	118.2
C5-C6-N7	130.0
C5-C6-C12	119.4
N7-C6-C12	110.6
C6-N7-C8	104.4
N7-C8-S9	126.6
N7-C8-N11	113.5
S9-C8-N11	119.9
C8-S9-C10	98.3

COc1nc2ccc(C(C)=O)cc2[nH]1:

bond	length (Å)
C1-O2	1.433
O2-C3	1.325
C3:N4	1.302
N4:C5	1.390
C5:C6	1.390
C6:C7	1.388
C7:C8	1.405
C8-C9	1.490
C9-C10	1.509
C9=O11	1.217
C8:C12	1.397
C12:C13	1.379
C13:N14	1.385
N14:C3	1.363
C13:C5	1.410
C1-H15	1.087
C1-H16	1.083
C1-H17	1.087
C6-H18	1.080
C7-H19	1.080
C10-H20	1.085
C10-H21	1.090
C10-H22	1.090
C12-H23	1.080
N14-H24	1.003

angle	value (degrees)
C1-O2-C3	114.1
O2-C3-N4	127.2
O2-C3-N14	117.8
N4-C3-N14	115.0
C3-N4-C5	103.7
N4-C5-C6	129.5
N4-C5-C13	110.7
C6-C5-C13	119.8
C5-C6-C7	117.9
C6-C7-C8	121.8
C7-C8-C9	121.8
C7-C8-C12	120.7
C9-C8-C12	117.5
C8-C9-C10	118.7

COc1nc2ccc(Cc3ccccc3)cc2[nH]1:

bond	length (Å)
C1-O2	1.431
O2-C3	1.329
C3:N4	1.299
N4:C5	1.395
C5:C6	1.389
C6:C7	1.390
C7:C8	1.403
C8-C9	1.514
C9-C10	1.507
C10:C11	1.392
C11:C12	1.393
C12:C13	1.388
C13:C14	1.393
C14:C15	1.388
C8:C16	1.394
C16:C17	1.385
C17:N18	1.386
N18:C3	1.365
C17:C5	1.405
C15:C10	1.397
C1-H19	1.087
C1-H20	1.084
C1-H21	1.087
C6-H22	1.080
C7-H23	1.082
C9-H24	1.092
C9-H25	1.093
C11-H26	1.083
C12-H27	1.081
C13-H28	1.081
C14-H29	1.081
C15-H30	1.083
C16-H31	1.082
N18-H32	1.002

angle	value (degrees)
C1-O2-C3	113.9
O2-C3-N4	127.4
O2-C3-N18	117.6
N4-C3-N18	115.0
C3-N4-C5	103.7
N4-C5-C6	129.9
N4-C5-C17	110.6
C6-C5-C17	119.5
C5-C6-C7	117.9
C6-C7-C8	122.3
C7-C8-C9	119.8
C7-C8-C16	120.0
C9-C8-C16	120.2
C8-C9-C10	113.6

COc1nc2ccc(N)cc2[nH]1:

bond	length (Å)
C1-O2	1.430
O2-C3	1.331
C3:N4	1.297
N4:C5	1.398
C5:C6	1.389
C6:C7	1.388
C7:C8	1.405
C8-N9	1.405
C8:C10	1.394
C10:C11	1.388
C11:N12	1.384
N12:C3	1.368
C11:C5	1.403
C1-H13	1.087
C1-H14	1.087
C1-H15	1.084
C6-H16	1.080
C7-H17	1.082
N9-H18	1.007
N9-H19	1.007
C10-H20	1.082
N12-H21	1.002

angle	value (degrees)
C1-O2-C3	113.7
O2-C3-N4	127.6
O2-C3-N12	117.4
N4-C3-N12	114.9
C3-N4-C5	103.6
N4-C5-C6	130.1
N4-C5-C11	110.7
C6-C5-C11	119.2
C5-C6-C7	118.4
C6-C7-C8	121.8
C7-C8-N9	119.5
C7-C8-C10	120.4
N9-C8-C10	120.1
C8-C10-C11	117.0

COc1nc2ccc(O)cc2[nH]1:

bond	length (Å)
C1-O2	1.431
O2-C3	1.329
C3:N4	1.297
N4:C5	1.398
C5:C6	1.388
C6:C7	1.390
C7:C8	1.400
C8-O9	1.369
C8:C10	1.389
C10:C11	1.386
C11:N12	1.383
N12:C3	1.368
C11:C5	1.405
C1-H13	1.087
C1-H14	1.087
C1-H15	1.084
C6-H16	1.080
C7-H17	1.083
O9-H18	0.959
C10-H19	1.080
N12-H20	1.002

angle	value (degrees)
C1-O2-C3	113.9
O2-C3-N4	127.6
O2-C3-N12	117.4
N4-C3-N12	115.0
C3-N4-C5	103.6
N4-C5-C6	129.9
N4-C5-C11	110.6
C6-C5-C11	119.5
C5-C6-C7	118.2
C6-C7-C8	121.1
C7-C8-O9	121.5
C7-C8-C10	121.7
O9-C8-C10	116.7
C8-C10-C11	116.1